**Electron affinities of radicals, computed (isolated molecules, 298.15 K, from a machine-learned potential, ±3 kJ/mol)**

radical	anion	electron affinity (kJ/mol)
[CH2]C(=O)COC(=O)NCCc1ccccc1	[CH2-]C(=O)COC(=O)NCCc1ccccc1	202.1
CC(=O)[CH]OC(=O)NCCc1ccccc1	CC(=O)[CH-]OC(=O)NCCc1ccccc1	199.1
CC(=O)COC(=O)[N]CCc1ccccc1	CC(=O)COC(=O)[N-]CCc1ccccc1	304.1
[CH2]S(=O)C=C(c1ccco1)C1CC1	[CH2-]S(=O)C=C(c1ccco1)C1CC1	193.4
[O]N=C(CCl)c1cccs1	[O-]N=C(CCl)c1cccs1	244.3